Computed electron affinities of radicals (isolated molecules, 298.15 K, machine-learned potential, ±0.03 eV)

| radical | anion | electron affinity (eV) |
| --- | --- | --- |
| CC(C)N1CCC(C(C)(C)C)[CH]C1=O | CC(C)N1CCC(C(C)(C)C)[CH-]C1=O | 1.475 |